Dissociation curves (computed, isolated molecules, molecules kept rigid in the shapes that they have in contact, zero with the same shapes far apart, machine-learned potential, ±0.4 kJ/mol)

[F-] (fluoride) and CC(C)(C)C (neopentane), F···C

distance (Å)  energy (kJ/mol)
2.65          -50
2.85          -64
3.05          -67
3.25          -65
3.45          -60
3.75          -50
4.05          -41
4.55          -28
5.05          -19
6.05          -10
7.05          -5
9.05          -1

O=CC(=O)CCl and CC(=O)O (acetic acid), C···O

distance (Å)  energy (kJ/mol)
2.37          -22
2.57          -37
2.77          -41
2.97          -39
3.17          -34
3.47          -27
3.77          -21
4.27          -13
4.77          -8
5.77          -3
6.77          -2
8.77          -1

CCN=O and N#Cc1ccccc1 (benzonitrile), C···N

distance (Å)  energy (kJ/mol)
2.97          -14
3.17          -20
3.37          -21
3.57          -20
3.77          -18
4.07          -15
4.37          -12
4.87          -8
5.37          -6
6.37          -3
7.37          -2
9.37          -1

C#CC=N and N#Cc1ccccc1 (benzonitrile), C···N

distance (Å)  energy (kJ/mol)
3.00          -13
3.20          -20
3.40          -22
3.60          -21
3.80          -19
4.10          -15
4.40          -12
4.90          -8
5.40          -5
6.40          -2
7.40          -1
9.40          -1

FC(F)CC=S and Oc1ccccc1 (phenol), C···C

distance (Å)  energy (kJ/mol)
3.00          -13
3.20          -23
3.40          -26
3.60          -24
3.80          -22
4.10          -17
4.40          -13
4.90          -8
5.40          -5
6.40          -2
7.40          -1
9.40          0

c1cc[nH+]cc1 (pyridinium) and O=c1cc[nH]c(=O)[nH]1 (uracil), H···O

distance (Å)  energy (kJ/mol)
1.20          -49
1.40          -95
1.60          -105
1.80          -100
2.00          -90
2.30          -73
2.60          -60
3.10          -43
3.60          -33
4.60          -20
5.60          -14
7.60          -8